**Deprotonation enthalpies (computed, gas phase, 298.15 K, machine-learned potential, ±0.02 eV)**

C=CCCC(C)C#N

ion formed: atom, deprotonation enthalpy (eV)
- C=CCC[C-](C)C#N: C, 16.277

CC#CC(C#N)CC

- CC#C[C-](C#N)CC: C, 15.489

CC(=O)CCC(C)C#N

- CC(=O)[CH-]CC(C)C#N: C, 15.464
- [CH2-]C(=O)CCC(C)C#N: C, 15.555
- CC(=O)CC[C-](C)C#N: C, 16.152

CC(C#N)B(O)O

- CC(C#N)B([O-])O: O, 14.991
- C[C-](C#N)B(O)O: C, 15.253

CC(C#N)C#N

- C[C-](C#N)C#N: C, 14.712

CC(C#N)C1CCC1

- C[C-](C#N)C1CCC1: C, 16.259